Conformers, calculated (gas phase, atoms numbered as in the SMILES, hydrogens last, ±0.1 kcal/mol)

CC(=O)[C@@H]1CC[C@@H]([N+](=O)[O-])CC1:

conformer: shape, energy above the lowest (kcal/mol)
1: C1-C2-C4-C5 -155°; C6-C7-N8-O9 -117°; C2 on C4 equatorial; N8 on C7 equatorial, 0.00
2: C1-C2-C4-C5 -81°; C6-C7-N8-O9 -52°; C2 on C4 axial; N8 on C7 axial, 0.92
3: C1-C2-C4-C5 43°; C6-C7-N8-O9 -119°; C2 on C4 equatorial; N8 on C7 equatorial, 1.24
4: C1-C2-C4-C5 -87°; C6-C7-N8-O9 -132°, 4.49
5: C1-C2-C4-C5 -82°; C6-C7-N8-O9 52°, 5.23

CS(=O)(=O)C[C@](O)(C#N)C(F)(F)F:

1: C1-S2-C5-C6 86°; S2-C5-C6-O7 61°; C5-C6-O7-H19 -50°; C5-C6-C10-F11 60°; hydrogen bond O7-H···O4 1.88 Å, 0.00
2: C1-S2-C5-C6 -91°; S2-C5-C6-O7 -53°; C5-C6-O7-H19 45°; C5-C6-C10-F11 167°; hydrogen bond O7-H···O4 1.87 Å, 3.07
3: C1-S2-C5-C6 -154°; S2-C5-C6-O7 66°; C5-C6-O7-H19 -54°; C5-C6-C10-F11 61°; hydrogen bond O7-H···O4 1.89 Å, 3.13
4: C1-S2-C5-C6 -79°; S2-C5-C6-O7 59°; C5-C6-O7-H19 -173°; C5-C6-C10-F11 63°, 4.35

O=C(Oc1cc(C(F)(F)F)nnn1)c1nncc(F)n1:

1: O1-C2-O3-C4 -143°; C2-O3-C4-C5 -156°; C5-C6-C7-F8 -119°; O1-C2-C14-N15 -147°, 0.00
2: O1-C2-O3-C4 -4°; C2-O3-C4-C5 -49°; C5-C6-C7-F8 -2°; O1-C2-C14-N15 149°, 1.25
3: O1-C2-O3-C4 140°; C2-O3-C4-C5 161°; C5-C6-C7-F8 2°; O1-C2-C14-N15 -29°, 1.33
4: O1-C2-O3-C4 -10°; C2-O3-C4-C5 117°; C5-C6-C7-F8 -120°; O1-C2-C14-N15 180°, 1.57
5: O1-C2-O3-C4 -4°; C2-O3-C4-C5 -45°; C5-C6-C7-F8 -5°; O1-C2-C14-N15 -29°, 1.62